Enthalpies of homolysis of Oc1cnn[nH]1 (calculated, gas phase, 298.15 K, ±1.8 kJ/mol)

| bond | radicals formed | enthalpy of homolysis (kJ/mol) |
| --- | --- | --- |
| O-H | [O]c1cnn[nH]1 + hydrogen atom ([H]) | 326.8 |
| N-H | OC1=CN=N[N]1 + hydrogen atom ([H]) | 391.1 |
| C-O | hydroxyl radical ([OH]) + [c]1cnn[nH]1 | 484.2 |
| C-H | Oc1[c]nn[nH]1 + hydrogen atom ([H]) | 502.4 |